**Computed vibrations (isolated molecules, harmonic)**

**Nc1ccc(/C=C/[C@@H]2C[C@H]2CCO)cc1, C13H17NO**

Harmonic vibrations (cm^-1): 12, 31, 57, 72, 96, 117, 144, 186, 235, 247, 257, 272, 307, 341, 377, 386, 414, 435, 472, 496, 527, 561, 629, 653, 729, 780, 795, 817, 825, 835, 851, 865, 887, 912, 949, 958, 968, 980, 1023, 1031, 1052, 1059, 1076, 1090, 1092, 1115, 1145, 1185, 1191, 1199, 1222, 1241, 1243, 1250, 1283, 1309, 1319, 1325, 1330, 1336, 1359, 1382, 1444, 1462, 1472, 1497, 1505, 1532, 1559, 1627, 1656, 1673, 1704, 3002, 3038, 3039, 3087, 3132, 3136, 3138, 3143, 3151, 3165, 3168, 3182, 3190, 3231, 3567, 3669, 3861
Zero-point energy: 719.9 kJ/mol
Entropy at 298.15 K (vibrations below 60 cm^-1 counted as 60): 520.0 J/(mol K)
Rotational constants (GHz): 1.527, 0.180, 0.173

**Nc1ccc(/C=C\[C@@H]2C[C@@H]2CCO)cc1, C13H17NO**

Harmonic vibrations (cm^-1): 36, 56, 62, 98, 106, 155, 165, 220, 244, 280, 295, 311, 332, 360, 389, 409, 420, 462, 501, 527, 584, 624, 637, 673, 729, 748, 765, 795, 834, 835, 851, 862, 868, 895, 925, 960, 987, 991, 995, 1016, 1034, 1045, 1063, 1094, 1121, 1135, 1143, 1148, 1158, 1204, 1218, 1225, 1244, 1272, 1284, 1308, 1334, 1336, 1352, 1364, 1378, 1435, 1438, 1455, 1472, 1486, 1501, 1526, 1560, 1623, 1655, 1672, 1680, 3013, 3030, 3062, 3083, 3132, 3135, 3144, 3156, 3166, 3171, 3178, 3183, 3197, 3227, 3566, 3669, 3788
Zero-point energy: 722.9 kJ/mol
Entropy at 298.15 K (vibrations below 60 cm^-1 counted as 60): 502.3 J/(mol K)
Rotational constants (GHz): 1.168, 0.301, 0.279

**Nc1ccc(/C=C\[C@@H]2C[C@H]2CCO)cc1, C13H17NO**

Harmonic vibrations (cm^-1): 16, 35, 66, 92, 119, 126, 169, 209, 222, 274, 296, 304, 328, 366, 389, 392, 417, 463, 502, 531, 553, 646, 649, 676, 714, 750, 769, 790, 822, 835, 853, 856, 868, 902, 954, 958, 974, 976, 994, 1033, 1040, 1054, 1081, 1093, 1103, 1111, 1138, 1145, 1170, 1196, 1212, 1215, 1229, 1254, 1273, 1310, 1325, 1335, 1354, 1370, 1398, 1413, 1425, 1451, 1464, 1475, 1502, 1509, 1558, 1622, 1657, 1674, 1690, 3018, 3030, 3067, 3090, 3128, 3131, 3133, 3153, 3158, 3170, 3170, 3186, 3190, 3224, 3564, 3664, 3810
Zero-point energy: 721.5 kJ/mol
Entropy at 298.15 K (vibrations below 60 cm^-1 counted as 60): 502.9 J/(mol K)
Rotational constants (GHz): 0.941, 0.461, 0.354

**Nc1ccc(/C=C\[C@@H]2C[C@H]2[SiH3])cc1, C11H15NSi**

Harmonic vibrations (cm^-1): 27, 39, 68, 113, 124, 159, 187, 232, 278, 284, 313, 330, 391, 419, 459, 484, 545, 606, 624, 638, 656, 676, 716, 740, 753, 786, 831, 841, 855, 870, 890, 926, 951, 958, 963, 970, 978, 980, 987, 1032, 1072, 1075, 1092, 1123, 1145, 1155, 1198, 1221, 1226, 1267, 1282, 1307, 1332, 1355, 1366, 1452, 1471, 1497, 1558, 1623, 1656, 1673, 1689, 2238, 2240, 2245, 3133, 3134, 3145, 3158, 3165, 3167, 3169, 3184, 3192, 3223, 3566, 3668
Zero-point energy: 599.0 kJ/mol
Entropy at 298.15 K (vibrations below 60 cm^-1 counted as 60): 481.0 J/(mol K)
Rotational constants (GHz): 1.244, 0.351, 0.286

**Nc1ccc(/C=C/[C@@H]2C[C@@H]2c2ccccc2)cc1, C17H17N**

Harmonic vibrations (cm^-1): 19, 23, 24, 56, 92, 120, 162, 198, 217, 271, 279, 294, 343, 378, 411, 413, 427, 438, 471, 523, 531, 548, 616, 627, 640, 654, 711, 730, 736, 780, 796, 824, 829, 839, 855, 860, 864, 888, 923, 932, 951, 970, 983, 989, 1004, 1006, 1019, 1032, 1047, 1066, 1077, 1092, 1103, 1128, 1145, 1172, 1180, 1193, 1197, 1199, 1237, 1252, 1285, 1308, 1318, 1327, 1336, 1352, 1359, 1397, 1419, 1471, 1479, 1495, 1536, 1558, 1627, 1628, 1653, 1655, 1672, 1704, 3133, 3140, 3147, 3152, 3165, 3166, 3168, 3174, 3178, 3182, 3187, 3190, 3195, 3206, 3232, 3563, 3665
Zero-point energy: 770.4 kJ/mol
Entropy at 298.15 K (vibrations below 60 cm^-1 counted as 60): 528.3 J/(mol K)
Rotational constants (GHz): 0.736, 0.200, 0.169

**Nc1ccc(/C=C\[C@@H]2C[C@@H]2c2ccccc2)cc1, C17H17N**

Harmonic vibrations (cm^-1): 36, 50, 67, 73, 95, 138, 176, 216, 225, 279, 292, 304, 381, 384, 400, 411, 415, 459, 491, 522, 554, 600, 626, 639, 652, 686, 704, 718, 745, 750, 772, 791, 822, 824, 839, 847, 858, 869, 921, 948, 954, 966, 979, 988, 997, 1008, 1018, 1032, 1046, 1055, 1067, 1093, 1108, 1131, 1136, 1145, 1171, 1193, 1199, 1204, 1218, 1246, 1254, 1305, 1329, 1335, 1355, 1356, 1368, 1416, 1443, 1467, 1482, 1503, 1538, 1557, 1624, 1629, 1654, 1655, 1672, 1681, 3131, 3133, 3139, 3155, 3158, 3166, 3166, 3171, 3177, 3183, 3187, 3196, 3204, 3204, 3230, 3562, 3664
Zero-point energy: 771.5 kJ/mol
Entropy at 298.15 K (vibrations below 60 cm^-1 counted as 60): 515.8 J/(mol K)
Rotational constants (GHz): 0.621, 0.405, 0.321